# Computed conformers of OB(O)[C@@H](c1ccccc1)C(F)(F)F (isolated molecules, atoms numbered as in the SMILES, hydrogens last, ±0.1 kcal/mol)

conformer	shape	ΔE (kcal/mol)
1	H15-O1-B2-O3 178°; O1-B2-O3-H16 1°; O1-B2-C4-C5 -95°; B2-C4-C5-C6 -129°; B2-C4-C11-F12 -59°	0.00
2	H15-O1-B2-O3 179°; O1-B2-O3-H16 -1°; O1-B2-C4-C5 5°; B2-C4-C5-C6 61°; B2-C4-C11-F12 -55°	0.69
3	H15-O1-B2-O3 177°; O1-B2-O3-H16 -180°; O1-B2-C4-C5 17°; B2-C4-C5-C6 -123°; B2-C4-C11-F12 -61°	0.91
4	H15-O1-B2-O3 1°; O1-B2-O3-H16 -177°; O1-B2-C4-C5 -50°; B2-C4-C5-C6 -123°; B2-C4-C11-F12 54°	2.40